Computed bond dissociation enthalpy by substituent (gas phase, 298.15 K, machine-learned potential, ±3 kJ/mol)

{"substituent": "H", "molecule": "CN(C)CNS(=O)(=O)c1ccccc1", "product": "CN(C)C[N]S(=O)(=O)c1ccccc1 + [H]", "bond_dissociation_enthalpy_kj_per_mol": 422.8}
{"substituent": "hydroxy", "molecule": "CN(C)CNS(=O)(=O)c1cccc(O)c1", "product": "CN(C)C[N]S(=O)(=O)c1cccc(O)c1 + [H]", "bond_dissociation_enthalpy_kj_per_mol": 423.2}
{"substituent": "isopropyl", "molecule": "CC(C)c1cccc(S(=O)(=O)NCN(C)C)c1", "product": "CC(C)c1cccc(S(=O)(=O)[N]CN(C)C)c1 + [H]", "bond_dissociation_enthalpy_kj_per_mol": 429.6}
{"substituent": "trifluoromethyl", "molecule": "CN(C)CNS(=O)(=O)c1cccc(C(F)(F)F)c1", "product": "CN(C)C[N]S(=O)(=O)c1cccc(C(F)(F)F)c1 + [H]", "bond_dissociation_enthalpy_kj_per_mol": 434.8}
{"substituent": "nitro", "molecule": "CN(C)CNS(=O)(=O)c1cccc([N+](=O)[O-])c1", "product": "CN(C)C[N]S(=O)(=O)c1cccc([N+](=O)[O-])c1 + [H]", "bond_dissociation_enthalpy_kj_per_mol": 435.1}